Computed deprotonation enthalpies (gas phase, 298.15 K, machine-learned potential, ±1.9 kJ/mol):

CC(=O)OCP(=O)(O)O:

| ion formed | atom | deprotonation enthalpy (kJ/mol) |
| --- | --- | --- |
| CC(=O)OCP(=O)([O-])O | O | 1370.2 |

CC(C)CP(=O)(O)O:

| ion formed | atom | deprotonation enthalpy (kJ/mol) |
| --- | --- | --- |
| CC(C)CP(=O)([O-])O | O | 1388.9 |

CCCP(=O)(O)O:

| ion formed | atom | deprotonation enthalpy (kJ/mol) |
| --- | --- | --- |
| CCCP(=O)([O-])O | O | 1392.4 |